(TlCl)16 clusters by shape (±1.7 kJ/mol), calculated

{"shape": "irregular", "neighbours per atom": "2.1", "length × width × height (Å)": "12.3 × 9.4 × 3.7", "energy above the lowest of the shapes tried (kJ/mol)": "0"}
{"shape": "hollow cage", "neighbours per atom": "3.0", "length × width × height (Å)": "15.9 × 5.5 × 5.4", "energy above the lowest of the shapes tried (kJ/mol)": "171"}

Lowest (Å):
atom,x,y,z
Cl,-1.519,0.085,4.445
Tl,1.431,0.093,4.697
Tl,-1.770,-2.861,4.513
Cl,0.960,-2.931,4.648
Tl,-1.776,3.027,4.378
Cl,0.953,3.120,4.519
Cl,-1.261,-3.097,1.583
Cl,-1.237,3.129,1.447
Tl,-1.769,0.017,1.323
Tl,1.778,-3.102,1.780
Tl,-1.425,-6.097,1.651
Cl,1.377,-6.074,1.345
Tl,1.804,3.159,1.662
Cl,1.104,0.029,1.706
Tl,-1.421,6.128,1.456
Cl,1.380,6.106,1.144
Cl,-1.099,-0.025,-1.722
Cl,-1.387,6.074,-1.369
Tl,-1.778,3.102,-1.796
Cl,-1.382,-6.100,-1.177
Tl,-1.800,-3.154,-1.682
Tl,1.421,-6.125,-1.480
Tl,1.773,-0.014,-1.340
Cl,1.241,-3.127,-1.462
Tl,1.415,6.099,-1.683
Cl,1.263,3.100,-1.598
Cl,-0.957,2.933,-4.663
Tl,1.773,2.861,-4.529
Cl,-0.943,-3.115,-4.535
Tl,-1.433,-0.091,-4.712
Tl,1.787,-3.021,-4.393
Cl,1.518,-0.082,-4.464